Distorted molecules: computed positions (Å) and forces (eV/Å, ±0.009); atoms in the order of the SMILES, hydrogens last

C=CO[C@@H](/C=C/P(C)C)CCO

Energy above the relaxed shape: 0.412 eV

atom x y z Fx Fy Fz
C1 1.374 -1.671 -1.902 1.948 -1.732 2.836
C2 1.848 -1.464 -0.633 -1.631 0.710 -3.066
O3 1.713 -0.337 0.087 0.142 0.385 0.848
C4 1.120 0.816 -0.520 -0.419 -0.512 0.036
C5 -0.394 0.714 -0.587 0.823 0.895 -0.733
C6 -1.106 -0.195 0.054 -1.416 0.100 0.295
P7 -2.942 -0.163 -0.029 0.614 0.466 -1.546
C8 -3.204 -1.921 -0.398 -1.454 -0.376 0.673
C9 -3.340 -0.139 1.701 -0.344 1.033 1.529
C10 1.530 2.040 0.290 1.109 -1.938 0.231
C11 3.030 2.210 0.387 0.864 -0.445 -0.878
O12 3.669 1.311 1.285 0.223 1.421 0.336
H13 0.773 -1.005 -2.408 -1.036 1.202 -1.083
H14 1.609 -2.661 -2.294 -0.242 0.464 -0.163
H15 2.365 -2.223 -0.133 0.760 -0.780 0.829
H16 1.521 0.871 -1.532 0.075 0.211 -0.143
H17 -0.863 1.501 -1.222 0.192 -0.716 0.580
H18 -0.659 -0.943 0.689 0.361 -0.164 0.032
H19 -2.725 -2.554 0.333 0.416 -0.274 0.214
H20 -2.887 -2.192 -1.384 0.223 -0.035 -0.533
H21 -4.291 -2.153 -0.304 0.643 0.250 -0.223
H22 -4.413 -0.271 1.878 0.128 -0.225 -0.196
H23 -3.127 0.875 2.124 0.075 -0.805 -0.346
H24 -2.784 -0.885 2.256 0.057 -0.145 0.280
H25 1.122 2.853 -0.203 -0.873 1.827 -0.851
H26 1.118 1.961 1.275 -0.350 0.028 0.593
H27 3.278 3.216 0.704 0.034 0.073 0.212
H28 3.493 2.073 -0.623 -0.411 0.195 0.498
H29 3.313 0.459 1.120 -0.509 -1.115 -0.265

Bond to hydrogen, length, relaxed length, force on H away from its neighbour:
C1–H13 1.030 1.078 1.914
C1–H14 1.090 1.078 -0.415
C2–H15 1.046 1.081 1.338
C4–H16 1.090 1.096 0.171
C5–H17 1.115 1.086 -0.917
C6–H18 1.078 1.088 0.282
C8–H19 1.079 1.092 0.490
C8–H20 1.071 1.089 0.566
C8–H21 1.115 1.090 -0.697
C9–H22 1.095 1.089 -0.130
C9–H23 1.119 1.089 -0.846
C9–H24 1.083 1.091 0.273
C10–H25 1.035 1.092 2.185
C10–H26 1.071 1.092 0.678
C11–H27 1.084 1.089 0.138
C11–H28 1.119 1.097 -0.643
O12–H29 0.938 0.961 1.253

CC(C)(C)CC(=O)SCC=O

Energy above the relaxed shape: 0.855 eV

atom x y z Fx Fy Fz
C1 0.167 -0.606 1.608 -0.419 -2.623 -0.446
C2 0.111 0.816 1.218 -0.860 0.978 0.626
C3 0.824 1.624 2.255 0.994 1.787 0.813
C4 -1.340 1.246 1.132 0.476 2.223 -1.374
C5 0.832 1.062 -0.065 0.383 1.437 -2.736
C6 0.292 0.231 -1.222 -1.182 0.271 -1.758
O7 -0.727 0.495 -1.878 1.954 -0.630 1.517
S8 1.369 -1.163 -1.695 -0.744 0.439 0.030
C9 0.266 -1.893 -2.973 -0.087 0.654 3.536
C10 -0.986 -2.518 -2.311 -0.857 0.495 -3.614
O11 -1.311 -2.567 -1.173 0.241 -0.158 0.763
H12 1.210 -0.909 1.672 0.132 -0.282 0.043
H13 -0.342 -1.311 0.855 0.667 1.075 1.091
H14 -0.283 -0.783 2.598 0.062 0.162 -0.370
H15 1.906 1.359 2.315 -0.846 -0.057 0.303
H16 0.814 2.712 2.048 0.022 -0.402 -0.511
H17 0.327 1.639 3.227 0.219 -0.763 0.119
H18 -1.398 2.332 0.802 0.032 -1.115 0.494
H19 -1.854 0.703 0.376 -0.448 -0.582 -0.614
H20 -1.876 1.145 2.036 -0.333 -0.173 1.145
H21 0.770 2.169 -0.458 -0.106 -1.922 1.011
H22 1.905 0.837 -0.005 -0.190 -0.021 0.312
H23 0.016 -1.089 -3.613 -0.611 0.494 -0.849
H24 0.865 -2.617 -3.421 0.735 -1.320 -1.083
H25 -1.699 -2.832 -3.201 0.771 0.033 1.556

Bond to hydrogen, length, relaxed length, force on H away from its neighbour:
C1–H12 1.088 1.092 0.208
C1–H13 1.150 1.090 -1.668
C1–H14 1.102 1.091 -0.384
C3–H15 1.116 1.091 -0.791
C3–H16 1.108 1.091 -0.300
C3–H17 1.092 1.091 -0.004
C4–H18 1.137 1.091 -1.211
C4–H19 1.063 1.089 0.950
C4–H20 1.056 1.091 1.166
C5–H21 1.176 1.092 -2.141
C5–H22 1.098 1.091 -0.164
C9–H23 1.058 1.091 1.034
C9–H24 1.041 1.093 1.807
C10–H25 1.183 1.104 -1.644